**Calculated tautomeric equilibria (isolated molecules, 298.15 K, from a machine-learned potential, ±0.02 eV)**

tautomer A: tautomer B; ΔH (A to B) (eV); ΔG (A to B) (eV); B at equilibrium (%)
CS(=O)C=CC(=O)CC(F)(F)F: CS(=O)C=CC(O)=CC(F)(F)F; 0.246; 0.257; <1
CCc1cc(O)nc(NC(C)=O)c1: CCC1=CC(N=C(C)O)=NC(=O)C1; 0.908; 0.911; <1
CCc1cc(O)nc(NC(C)=O)c1: CCc1cc(O)nc(N=C(C)O)c1; 0.328; 0.367; <1
CCc1cc(O)nc(NC(C)=O)c1: CCc1cc(NC(C)=O)[nH]c(=O)c1; 0.160; 0.159; <1
CCc1cc(O)nc(NC(C)=O)c1: C=C(O)NC1=CC(=CC)C=C(O)N1; 2.425; 2.407; <1